Geometry (calculated, gas phase, Å, at the energy minimum)

NC[C@@H]1CCC[C@@H](CN)O1, C7H16N2O

26
NC[C@@H]1CCC[C@@H](CN)O1 C7H16N2O
N 1.95 -1.53 1.38
C 1.74 -1.21 -0.02
C 0.29 -1.31 -0.50
C 0.09 -0.85 -1.94
C 0.18 0.67 -2.06
C -0.75 1.33 -1.05
C -0.47 0.80 0.34
C -1.42 1.33 1.39
N -1.04 0.79 2.70
O -0.60 -0.62 0.38
H 1.37 -0.93 1.95
H 1.63 -2.48 1.57
H 2.13 -0.21 -0.20
H 2.33 -1.89 -0.63
H -0.02 -2.36 -0.40
H -0.89 -1.18 -2.27
H 0.83 -1.34 -2.58
H -0.07 0.97 -3.08
H 1.20 1.00 -1.88
H -1.79 1.10 -1.30
H -0.64 2.41 -1.06
H 0.55 1.08 0.64
H -2.44 1.07 1.09
H -1.34 2.41 1.42
H -1.19 -0.21 2.69
H -1.63 1.17 3.42

Rotational constants (GHz): 1.546, 1.233, 0.786

NC[C@@H]1CCC[C@H](CN)O1, C7H16N2O

26
NC[C@@H]1CCC[C@H](CN)O1 C7H16N2O
N 3.05 0.32 -0.40
C 2.16 1.05 0.50
C 0.74 0.94 0.02
C -0.23 1.77 0.84
C -1.66 1.53 0.38
C -1.96 0.03 0.35
C -0.90 -0.71 -0.44
C -1.08 -2.22 -0.40
N -0.11 -2.99 -1.16
O 0.40 -0.44 0.08
H 2.78 -0.65 -0.40
H 4.00 0.37 -0.07
H 2.45 2.11 0.49
H 2.20 0.70 1.54
H 0.69 1.26 -1.03
H -0.13 1.48 1.89
H 0.03 2.83 0.76
H -2.37 2.05 1.01
H -1.78 1.93 -0.63
H -1.96 -0.36 1.38
H -2.94 -0.17 -0.08
H -0.93 -0.37 -1.49
H -1.03 -2.54 0.64
H -2.08 -2.46 -0.77
H 0.82 -2.72 -0.86
H -0.17 -2.75 -2.14

Rotational constants (GHz): 1.501, 1.142, 0.686